**Proton affinity by substituent (computed, isolated molecules, 298.15 K, ±0.02 eV)**

| substituent | molecule | product | proton affinity (eV) |
| --- | --- | --- | --- |
| cyano | CN(C)c1ccc(C#N)nc1 | CN(C)c1ccc(C#N)[nH+]c1 | 9.549 |
| hydroxy | CN(C)c1ccc(O)nc1 | CN(C)c1ccc(O)[nH+]c1 | 9.866 |
| formyl | CN(C)c1ccc(C=O)nc1 | CN(C)c1ccc(C=O)[nH+]c1 | 9.928 |
| carboxy | CN(C)c1ccc(C(=O)O)nc1 | CN(C)c1ccc(C(=O)O)[nH+]c1 | 9.935 |
| mercapto | CN(C)c1ccc(S)nc1 | CN(C)c1ccc(S)[nH+]c1 | 9.959 |
| methoxy | COc1ccc(N(C)C)cn1 | COc1ccc(N(C)C)c[nH+]1 | 10.019 |
| acetyl | CC(=O)c1ccc(N(C)C)cn1 | CC(=O)c1ccc(N(C)C)c[nH+]1 | 10.090 |
| ethynyl | C#Cc1ccc(N(C)C)cn1 | C#Cc1ccc(N(C)C)c[nH+]1 | 10.092 |
| acetoxy | CC(=O)Oc1ccc(N(C)C)cn1 | CC(=O)Oc1ccc(N(C)C)c[nH+]1 | 10.124 |
| methoxycarbonyl | COC(=O)c1ccc(N(C)C)cn1 | COC(=O)c1ccc(N(C)C)c[nH+]1 | 10.222 |
| cyclopropyl | CN(C)c1ccc(C2CC2)nc1 | CN(C)c1ccc(C2CC2)[nH+]c1 | 10.315 |
| tert-butyl | CN(C)c1ccc(C(C)(C)C)nc1 | CN(C)c1ccc(C(C)(C)C)[nH+]c1 | 10.334 |